Conformers of CC(C)(C[N+](=O)[O-])c1cc2cccnc2nc1Cc1ccccc1, computed (isolated molecules, atoms numbered as in the SMILES, hydrogens last, ±0.004 eV):

conformer: shape | energy above the lowest (eV)
1: C1-C2-C4-N5 80°; C2-C4-N5-O6 -86°; C1-C2-C8-C9 -5°; N16-C17-C18-C19 79°; C17-C18-C19-C20 139° | 0.000
2: C1-C2-C4-N5 -179°; C2-C4-N5-O6 88°; C1-C2-C8-C9 145°; N16-C17-C18-C19 108°; C17-C18-C19-C20 -38° | 0.028
3: C1-C2-C4-N5 32°; C2-C4-N5-O6 81°; C1-C2-C8-C9 -122°; N16-C17-C18-C19 81°; C17-C18-C19-C20 -38° | 0.033
4: C1-C2-C4-N5 -70°; C2-C4-N5-O6 -91°; C1-C2-C8-C9 8°; N16-C17-C18-C19 40°; C17-C18-C19-C20 -107° | 0.113